Computed isomers (gas phase, 298.15 K)

C10H13NO3 (±1 kJ/mol)

| isomer | ΔH relative to the lowest isomer listed (kJ/mol) |
| --- | --- |
| CC(=O)C[C@H]1C(=O)NC(=O)[C@@H]1C1CC1 | 0 |
| CC(=O)C[C@H]1C(=O)NC(=O)[C@H]1C1CC1 | 2 |

C10H17NO3 (±3 kJ/mol)

| isomer | ΔH relative to the lowest isomer listed (kJ/mol) |
| --- | --- |
| COC(=O)[C@H]1N[C@H](C)O[C@@H]2CCC[C@@H]21 | 0 |
| O=C(O[C@H]1CCCO1)[C@@H]1CCCNC1 | 1 |
| O=C(O)[C@@H]1CCC[C@H](/C=N\O)CCC1 | 112 |
| O=C[C@H]1CC[C@H](C=O)C[C@@H](NO)CC1 | 217 |
| C=C[C@]1(NOCCO)OC[C@@H]2CC[C@@H]21 | 345 |

C10H10F4N2 (±1.1 kJ/mol)

| isomer | ΔH relative to the lowest isomer listed (kJ/mol) |
| --- | --- |
| FC(F)[C@H]1Cc2cncnc2[C@H](C(F)F)C1 | 0 |
| FC(F)[C@H]1Cc2cncnc2[C@@H](C(F)F)C1 | 0 |

C6H7BrO2 (±0.8 kJ/mol)

| isomer | ΔH relative to the lowest isomer listed (kJ/mol) |
| --- | --- |
| CC(=O)[C@H](C=O)/C=C\Br | 0 |
| CC(=O)[C@H](C=O)/C=C/Br | 7 |

C12H11FN4O (±3 kJ/mol)

| isomer | ΔH relative to the lowest isomer listed (kJ/mol) |
| --- | --- |
| Nc1ccc(C(=O)Nc2ccncc2)c(N)c1F | 0 |
| NNc1cc(C(=O)Nc2cccc(F)c2)ccn1 | 113 |

C9H12F2S (±0.9 kJ/mol)

| isomer | ΔH relative to the lowest isomer listed (kJ/mol) |
| --- | --- |
| C=C[C@H](S/C=C/C(F)F)C(=C)C | 0 |
| C=C[C@H](S/C=C\C(F)F)C(=C)C | 2 |

C7H8N6O (±3 kJ/mol)

| isomer | ΔH relative to the lowest isomer listed (kJ/mol) |
| --- | --- |
| C=Cc1nnn(C[C@H](C#N)C(N)=O)n1 | 0 |
| COc1ncc(/C=C\c2nnn[nH]2)[nH]1 | 16 |
| O[C@H](Cc1cccnn1)n1ncnn1 | 80 |
| N[C@H](/C=N/O)c1n[nH]c2nccnc12 | 83 |
| NCc1cnn(/C=C/c2nnno2)c1 | 164 |

C14H11NO2 (±1.1 kJ/mol)

| isomer | ΔH relative to the lowest isomer listed (kJ/mol) |
| --- | --- |
| CC#CCC(=O)/C=C(\O)c1ccc(C#N)cc1 | 0 |
| CC#CCC(=O)/C=C(/O)c1ccc(C#N)cc1 | 56 |